Reaction energies, calculated (gas phase, 298.15 K, ±0.6 kcal/mol)

reaction: ΔH (kcal/mol); Gibbs energy of reaction (kcal/mol)
- C=CCOC(=O)CC + O (water) -> CCC(=O)OCC(C)O: -14.2; -2.3
- C=CCOC(=O)CC + ClCl (chlorine) -> C=CCOC(=O)CCCl + Cl (hydrogen chloride): -27.7; -27.2